# Tautomers, computed (gas phase, 298.15 K, ±0.011 to 0.03 eV)

tautomer A: tautomer B; ΔH (A to B) (eV); ΔG (A to B) (eV); B at equilibrium (%)
O=CC(=O)CCC(=O)Cc1ccccc1: O=CC(O)=CCC(=O)Cc1ccccc1; 0.053; 0.056; 10
O=CC(=O)CCC(=O)Cc1ccccc1: O=CC(O)=CC=C(O)Cc1ccccc1; 0.296; 0.324; <1
O=CC(=O)CCC(=O)Cc1ccccc1: O=CC(=O)CCC(O)=Cc1ccccc1; 0.362; 0.382; <1
O=CC(=O)CCC(=O)Cc1ccccc1: O=C(C=CC(O)=Cc1ccccc1)CO; 0.392; 0.407; <1
FC(F)(F)c1csc(Cc2ccccc2)n1: FC(F)(F)C1=CSC(=Cc2ccccc2)N1; 0.808; 0.796; <1
CC(C)(C)c1cccc(C(=O)CS(C)(=O)=O)c1: CC(C)(C)c1cccc(C(O)=CS(C)(=O)=O)c1; 0.190; 0.205; <1
NC(S)C(=O)OCCO: N=C(S)C(O)OCCO; 0.649; 0.667; <1
NC(S)C(=O)OCCO: NC(S)=C(O)OCCO; 0.898; 0.893; <1
NC(S)C(=O)OCCO: NC(=S)C(O)OCCO; 0.362; 0.384; <1
NC(=O)c1cccc(C=O)c1: N=C(O)c1cccc(C=O)c1; 0.512; 0.528; <1
C#CCNC(=O)OCOC: C#CCN=C(O)OCOC; 0.840; 0.885; <1
CC(=O)C(=O)Cc1ccc(C)cc1: CC(=O)C(O)=Cc1ccc(C)cc1; -0.080; -0.041; 83
CC(=O)C(=O)Cc1ccc(C)cc1: C=C(O)C(=O)Cc1ccc(C)cc1; 0.219; 0.268; <1
CC(=O)C(=O)Cc1ccc(C)cc1: C=C(O)C(O)=Cc1ccc(C)cc1; 0.657; 0.697; <1
O=C1CC(Cl)CN1CO: OCN1CC(Cl)C=C1O; 1.044; 1.076; <1
CCN=CCC(C)=O: C=C(O)CC=NCC; 0.407; 0.446; <1
CCN=CCC(C)=O: C=C(O)C=CNCC; 0.451; 0.487; <1
CCN=CCC(C)=O: CCNC=CC(C)=O; -0.328; -0.321; >99
CCN=CCC(C)=O: CCN=CC=C(C)O; -0.162; -0.108; 99
C#Cc1c[nH]c(Cc2ccccc2)n1: C#Cc1cnc(Cc2ccccc2)[nH]1; -0.030; -0.034; 79
C#Cc1c[nH]c(Cc2ccccc2)n1: C#CC1=CNC(=Cc2ccccc2)N1; 0.937; 0.928; <1
CC(=O)C(=O)C1CC1: C=C(O)C(O)C1C=C1; 2.204; 2.235; <1
CC(=O)C(=O)C1CC1: CC(=O)C(O)=C1CC1; 0.654; 0.673; <1
CC(=O)C(=O)C1CC1: CC(O)C(O)=C1C=C1; 2.500; 2.516; <1
CC(=O)C(=O)C1CC1: CC(O)C(=O)C1C=C1; 1.564; 1.572; <1
OCC=CS: OCCC=S; 0.045; 0.042; 16